# Reaction thermochemistry (calculated, isolated molecules, 298.15 K, ±0.6 kcal/mol)

reaction: type; ΔH (kcal/mol); ΔG (kcal/mol)
- C=CC(OC=N)c1ccc([N+](=O)[O-])cc1 + water (O) -> CC(O)C(OC=N)c1ccc([N+](=O)[O-])cc1: addition of water to the C=C bond; -13.8; -2.6
- C=CC(OC=N)c1ccccc1 + water (O) -> CC(O)C(OC=N)c1ccccc1: addition of water to the C=C bond; -14.4; -2.4
- C=CC(S)OC=N + water (O) -> CC(O)C(S)OC=N: addition of water to the C=C bond; -14.0; -2.8
- C=CC([SiH3])OC=N + hydrogen chloride (Cl) -> CC(Cl)C([SiH3])OC=N: addition of hydrogen chloride to the C=C bond; -17.0; -5.9